**Effects of one substituent, computed (isolated molecules, 298.15 K, from a machine-learned potential, ±2 kJ/mol)**

**Bond dissociation enthalpy**

substituent	molecule	product	bond dissociation enthalpy (kJ/mol)
ethynyl	C#CCNC(=O)NCCO	C#C[CH]NC(=O)NCCO + [H]	344
cyclopropyl	O=C(NCCO)NCC1CC1	O=C(N[CH]C1CC1)NCCO + [H]	387
acetamido	CC(=O)NCNC(=O)NCCO	CC(=O)N[CH]NC(=O)NCCO + [H]	397
H	CNC(=O)NCCO	[CH2]NC(=O)NCCO + [H]	392
vinyl	C=CCNC(=O)NCCO	C=C[CH]NC(=O)NCCO + [H]	334
carboxy	O=C(O)CNC(=O)NCCO	O=C(O)[CH]NC(=O)NCCO + [H]	345
formyl	O=CCNC(=O)NCCO	O=C[CH]NC(=O)NCCO + [H]	334
trifluoromethyl	O=C(NCCO)NCC(F)(F)F	O=C(N[CH]C(F)(F)F)NCCO + [H]	397
chloro	O=C(NCCl)NCCO	O=C(N[CH]Cl)NCCO + [H]	403
methyl	CCNC(=O)NCCO	C[CH]NC(=O)NCCO + [H]	393
amino	NCNC(=O)NCCO	N[CH]NC(=O)NCCO + [H]	388
mercapto	O=C(NCS)NCCO	O=C(N[CH]S)NCCO + [H]	388
methylthio	CSCNC(=O)NCCO	CS[CH]NC(=O)NCCO + [H]	384
acetoxy	CC(=O)OCNC(=O)NCCO	CC(=O)O[CH]NC(=O)NCCO + [H]	413
methoxycarbonyl	COC(=O)CNC(=O)NCCO	COC(=O)[CH]NC(=O)NCCO + [H]	356
methylsulfonyl	CS(=O)(=O)CNC(=O)NCCO	CS(=O)(=O)[CH]NC(=O)NCCO + [H]	414
carbamoyl	NC(=O)CNC(=O)NCCO	NC(=O)[CH]NC(=O)NCCO + [H]	351
tert-butyl	CC(C)(C)CNC(=O)NCCO	CC(C)(C)[CH]NC(=O)NCCO + [H]	399
phenyl	O=C(NCCO)NCc1ccccc1	O=C(N[CH]c1ccccc1)NCCO + [H]	350
hydroxymethyl	O=C(NCCO)NCCO	O=C(N[CH]CO)NCCO + [H]	396

**Deprotonation enthalpy**

substituent	molecule	product	deprotonation enthalpy (kJ/mol)
phenyl	N#CC(O)(CC1CCC1)c1ccccc1	N#CC([O-])(CC1CCC1)c1ccccc1	1461
2-thienyl	N#CC(O)(CC1CCC1)c1cccs1	N#CC([O-])(CC1CCC1)c1cccs1	1451
propargyl	C#CCC(O)(C#N)CC1CCC1	C#CCC([O-])(C#N)CC1CCC1	1463
2-hydroxyethyl	N#CC(O)(CCO)CC1CCC1	N#CC([O-])(CCO)CC1CCC1	1438
trifluoromethyl	N#CC(O)(CC1CCC1)C(F)(F)F	N#CC([O-])(CC1CCC1)C(F)(F)F	1425
H	N#CC(O)CC1CCC1	N#CC([O-])CC1CCC1	1484
4-methylphenyl	Cc1ccc(C(O)(C#N)CC2CCC2)cc1	Cc1ccc(C([O-])(C#N)CC2CCC2)cc1	1464